**Enthalpies of homolysis, computed (isolated molecules, 298.15 K, some bonds left out, ±2 kJ/mol)**

C#CC1CCCC(F)C1:

bond: radicals formed, enthalpy of homolysis (kJ/mol)
- C-C: [C]#C + FC1C[CH]CCC1, 519.3
- C-F: C#CC1C[CH]CCC1 + [F] (fluorine atom), 481.9
- C-H: [C]#CC1CCCC(F)C1 + [H] (hydrogen atom), 557.0
- C-H: C#C[C]1CCCC(F)C1 + [H] (hydrogen atom), 365.7
- C-H: C#CC1[CH]CCC(F)C1 + [H] (hydrogen atom), 419.3
- C-H: C#CC1C[CH]CC(F)C1 + [H] (hydrogen atom), 416.2
- C-H: C#CC1CC[CH]C(F)C1 + [H] (hydrogen atom), 421.7
- C-H: C#CC1CCC[C](F)C1 + [H] (hydrogen atom), 412.6
- C-H: C#CC1[CH]C(F)CCC1 + [H] (hydrogen atom), 427.0

COOC(C)CC(=O)O:

- C-O: [CH3] (methyl radical) + CC(CC(=O)O)O[O], 280.6
- O-O: C[O] (methoxy radical) + CC([O])CC(=O)O, 168.2
- C-O: CO[O] + C[CH]CC(=O)O, 294.3
- C-C: [CH2]C(C)OOC + O=[C]O, 394.3
- C-O: COOC(C)C[C]=O + [OH] (hydroxyl radical), 458.1
- C-H: [CH2]C(CC(=O)O)OOC + [H] (hydrogen atom), 433.2
- C-H: COOC(C)[CH]C(=O)O + [H] (hydrogen atom), 404.7
- O-H: COOC(C)CC([O])=O + [H] (hydrogen atom), 458.8

NCOC(=O)C(N)Cl:

- C-N: [NH2] (amino radical) + [CH2]OC(=O)C(N)Cl, 383.0
- C-O: [CH2]N + NC(Cl)C([O])=O, 380.5
- C-O: NC[O] + NC(Cl)[C]=O, 423.1
- C-C: NCO[C]=O + N[CH]Cl, 359.4
- C-N: NCOC(=O)[CH]Cl + [NH2] (amino radical), 350.8
- C-Cl: N[CH]C(=O)OCN + [Cl] (chlorine atom), 274.2
- N-H: [NH]COC(=O)C(N)Cl + [H] (hydrogen atom), 434.9
- C-H: N[CH]OC(=O)C(N)Cl + [H] (hydrogen atom), 406.7
- C-H: NCOC(=O)[C](N)Cl + [H] (hydrogen atom), 354.7
- N-H: [NH]C(Cl)C(=O)OCN + [H] (hydrogen atom), 444.5

ON=Cc1c[nH]cn1:

- N-O: [OH] (hydroxyl radical) + [N]=Cc1c[nH]cn1, 267.5
- C-C: [CH]=NO + [c]1c[nH]cn1, 499.4
- O-H: [O]N=Cc1c[nH]cn1 + [H] (hydrogen atom), 348.4
- C-H: ON=[C]c1c[nH]cn1 + [H] (hydrogen atom), 452.4
- C-H: ON=Cc1[c][nH]cn1 + [H] (hydrogen atom), 507.7
- N-H: ON=CC1=C[N]C=N1 + [H] (hydrogen atom), 391.1
- C-H: ON=Cc1c[nH][c]n1 + [H] (hydrogen atom), 490.0

CC(C)CCC(F)(F)F:

- C-C: [CH3] (methyl radical) + C[CH]CCC(F)(F)F, 369.1
- C-C: C[CH]C (isopropyl radical) + [CH2]CC(F)(F)F, 370.0
- C-C: [CH2]C(C)C + [CH2]C(F)(F)F, 389.1
- C-C: [CH2]CC(C)C + F[C](F)F, 425.9
- C-F: CC(C)CC[C](F)F + [F] (fluorine atom), 534.9
- C-H: [CH2]C(C)CCC(F)(F)F + [H] (hydrogen atom), 426.2
- C-H: C[C](C)CCC(F)(F)F + [H] (hydrogen atom), 406.2
- C-H: CC(C)[CH]CC(F)(F)F + [H] (hydrogen atom), 418.0
- C-H: CC(C)C[CH]C(F)(F)F + [H] (hydrogen atom), 425.4

O=NOc1ccc(S)o1:

- N-O: [N]=O + [O]c1ccc(S)o1, -11.1
- C-O: [O]N=O + Sc1cc[c]o1, 332.1
- C-S: O=NOc1cc[c]o1 + [SH] (sulfanyl radical), 397.3
- C-H: O=NOc1[c]cc(S)o1 + [H] (hydrogen atom), 505.7
- C-H: O=NOc1c[c]c(S)o1 + [H] (hydrogen atom), 503.1
- S-H: O=NOc1ccc([S])o1 + [H] (hydrogen atom), 298.1